Computed bond dissociation enthalpies (isolated molecules, 298.15 K, ±0.6 kcal/mol)

CC(=O)c1cccc(NCN(C)C)c1:

bond	radicals formed	bond dissociation enthalpy (kcal/mol)
C-N	CC(=O)c1cccc([NH])c1 + [CH2]N(C)C	68.3
C-N	[CH2]Nc1cccc(C(C)=O)c1 + C[N]C	73.3
C-N	C[N]CNc1cccc(C(C)=O)c1 + [CH3] (methyl radical)	79.3
C-C	[CH3] (methyl radical) + CN(C)CNc1cccc([C]=O)c1	84.5
N-H	CC(=O)c1cccc([N]CN(C)C)c1 + [H] (hydrogen atom)	89.8
C-H	CC(=O)c1cccc(N[CH]N(C)C)c1 + [H] (hydrogen atom)	90.4
C-H	[CH2]N(C)CNc1cccc(C(C)=O)c1 + [H] (hydrogen atom)	93.3
C-H	[CH2]C(=O)c1cccc(NCN(C)C)c1 + [H] (hydrogen atom)	96.5
C-C	C[C]=O (acetyl radical) + CN(C)CNc1c[c]ccc1	97.9
C-N	CC(=O)c1c[c]ccc1 + CN(C)C[NH]	101.5
C-H	CC(=O)c1[c]c(NCN(C)C)ccc1 + [H] (hydrogen atom)	112.4
C-H	CC(=O)c1c[c]cc(NCN(C)C)c1 + [H] (hydrogen atom)	112.4
C-H	CC(=O)c1cc[c]c(NCN(C)C)c1 + [H] (hydrogen atom)	112.8
C-H	CC(=O)c1[c]ccc(NCN(C)C)c1 + [H] (hydrogen atom)	112.9

O=C(O)C(C(=O)O)c1ccc(C(F)(F)F)cc1:

bond	radicals formed	bond dissociation enthalpy (kcal/mol)
C-C	O=[C]O + O=C(O)[CH]c1ccc(C(F)(F)F)cc1	72.3
C-H	O=C(O)[C](C(=O)O)c1ccc(C(F)(F)F)cc1 + [H] (hydrogen atom)	89.5
C-C	O=C(O)[CH]C(=O)O + FC(F)(F)c1cc[c]cc1	93.2
C-O	O=[C]C(C(=O)O)c1ccc(C(F)(F)F)cc1 + [OH] (hydroxyl radical)	109.2
C-C	O=C(O)C(C(=O)O)c1cc[c]cc1 + F[C](F)F	110.6
O-H	[O]C(=O)C(C(=O)O)c1ccc(C(F)(F)F)cc1 + [H] (hydrogen atom)	110.7
C-H	O=C(O)C(C(=O)O)c1[c]cc(C(F)(F)F)cc1 + [H] (hydrogen atom)	113.6
C-H	O=C(O)C(C(=O)O)c1c[c]c(C(F)(F)F)cc1 + [H] (hydrogen atom)	114.4
C-F	O=C(O)C(C(=O)O)c1ccc([C](F)F)cc1 + [F] (fluorine atom)	119.0

CCc1nc(C(=O)OC)cc(C(C)C)n1:

bond	radicals formed	bond dissociation enthalpy (kcal/mol)
C-C	C[CH]c1cc(C(=O)OC)nc(CC)n1 + [CH3] (methyl radical)	77.6
C-C	[CH3] (methyl radical) + [CH2]c1nc(C(=O)OC)cc(C(C)C)n1	80.6
C-H	CCc1nc([C](C)C)cc(C(=O)OC)n1 + [H] (hydrogen atom)	86.2
C-O	CCc1nc(C([O])=O)cc(C(C)C)n1 + [CH3] (methyl radical)	88.0
C-H	C[CH]c1nc(C(=O)OC)cc(C(C)C)n1 + [H] (hydrogen atom)	88.5
C-C	CCc1n[c]cc(C(C)C)n1 + CO[C]=O	98.4
C-C	CCc1n[c]cc(C(=O)OC)n1 + C[CH]C (isopropyl radical)	98.6
C-H	[CH2]OC(=O)c1cc(C(C)C)nc(CC)n1 + [H] (hydrogen atom)	99.2
C-O	CCc1nc([C]=O)cc(C(C)C)n1 + C[O] (methoxy radical)	101.1
C-C	[CH2]C (ethyl radical) + COC(=O)c1cc(C(C)C)n[c]n1	101.7
C-H	[CH2]Cc1nc(C(=O)OC)cc(C(C)C)n1 + [H] (hydrogen atom)	102.2
C-H	[CH2]C(C)c1cc(C(=O)OC)nc(CC)n1 + [H] (hydrogen atom)	102.4
C-H	CCc1nc(C(=O)OC)[c]c(C(C)C)n1 + [H] (hydrogen atom)	116.0